**Electron affinities of radicals (computed, gas phase, 298.15 K, ±0.5 kcal/mol)**

radical: anion; electron affinity (kcal/mol)
FC(F)(F)c1cc(Cl)cc([S])n1: FC(F)(F)c1cc(Cl)cc([S-])n1; 75.7